# Acidities of NC(=O)C(C(=O)O)C(=O)O (computed, gas phase, 298.15 K, ±0.5 kcal/mol)

ion formed: atom; deprotonation enthalpy (kcal/mol)
NC(=O)[C-](C(=O)O)C(=O)O: C; 309.4
NC(=O)C(C(=O)[O-])C(=O)O: O; 321.3